## Reaction enthalpies from bond strengths (calculated, gas phase, 298.15 K, bond dissociation enthalpies in kJ/mol, machine-learned potential, ±2 kJ/mol)

NC(=O)CNc1cccc(Cl)c1 + ClCl → Cl + NC(=O)CNc1cc(Cl)ccc1Cl: ΔH -125.2 kJ/mol
  broken: H-C in NC(=O)CNc1cccc(Cl)c1 477.0, Cl-Cl in ClCl 242.0
  formed: H-Cl in Cl 431.1, C-Cl in NC(=O)CNc1cc(Cl)ccc1Cl 413.1